**Interaction energies of CC[C@@H](C)C=O and c1cnc[nH]1, O···H (computed, isolated molecules, molecules kept rigid in the shapes that they have in contact, zero with the same shapes far apart, from a machine-learned potential, ±0.1 kcal/mol)**

| distance (Å) | energy (kcal/mol) |
| --- | --- |
| 1.59 | -3.7 |
| 1.79 | -7.4 |
| 1.99 | -8.3 |
| 2.19 | -7.8 |
| 2.39 | -6.9 |
| 2.69 | -5.5 |
| 2.99 | -4.2 |
| 3.49 | -2.7 |
| 3.99 | -1.8 |
| 4.99 | -0.9 |
| 5.99 | -0.5 |
| 7.99 | -0.2 |